Computed acidities (isolated molecules, 298.15 K, ±0.5 kcal/mol):

NCCC(N)Oc1ccccc1:

ion formed: atom | deprotonation enthalpy (kcal/mol)
[NH-]CCC(N)Oc1ccccc1: N | 383.7

NCCc1ccc(F)cc1:

[NH-]CCc1ccc(F)cc1: N | 389.8

NCCc1cccs1:

[NH-]CCc1cccs1: N | 391.6

Nc1ccc(C(N)CC2CC2)cc1:

[NH-]c1ccc(C(N)CC2CC2)cc1: N | 364.7
[NH-]C(CC1CC1)c1ccc(N)cc1: N | 389.2

Nc1ccc(C(N)CC2CCC2)cc1:

[NH-]c1ccc(C(N)CC2CCC2)cc1: N | 364.4
[NH-]C(CC1CCC1)c1ccc(N)cc1: N | 388.8

Nc1ccc(CC(N)c2ccccc2)cc1:

[NH-]c1ccc(CC(N)c2ccccc2)cc1: N | 363.4
[NH-]C(Cc1ccc(N)cc1)c1ccccc1: N | 385.7

Nc1ccc(CC(N)c2ccco2)cc1:

[NH-]c1ccc(CC(N)c2ccco2)cc1: N | 363.8
[NH-]C(Cc1ccc(N)cc1)c1ccco1: N | 385.8

C#CC(O)CC=O:

C#CC(O)[CH-]C=O: C | 350.4
C#CC([O-])CC=O: O | 359.7
[C-]#CC(O)CC=O: C | 365.5

C#CC(O)CCC#N:

C#CC([O-])CCC#N: O | 355.8
C#CC(O)C[CH-]C#N: C | 361.0
[C-]#CC(O)CCC#N: C | 361.5

C#CC(O)Cc1ccc(C(F)(F)F)cc1:

C#CC([O-])Cc1ccc(C(F)(F)F)cc1: O | 357.4
[C-]#CC(O)Cc1ccc(C(F)(F)F)cc1: C | 363.9

C#CCC(O)CC#C:

C#CCC([O-])CC#C: O | 365.9
[C-]#CCC(O)CC#C: C | 370.3

C#CCC(O)CC#N:

C#CCC([O-])CC#N: O | 356.9
C#CCC(O)[CH-]C#N: C | 361.9
[C-]#CCC(O)CC#N: C | 362.8